Bond strengths (computed, isolated molecules, 298.15 K, ±2 kJ/mol):

CC(=O)OC1COC(C(C)=O)C1:

bond: radicals formed | bond dissociation enthalpy (kJ/mol)
- C-C: [CH3] + CC(=O)C1CC(O[C]=O)CO1 | 400
- C-O: C[C]=O + CC(=O)C1CC([O])CO1 | 421
- C-O: CC([O])=O + CC(=O)C1C[CH]CO1 | 377
- C-C: CC(=O)OC1C[CH]OC1 + C[C]=O | 334
- C-C: CC(=O)OC1COC([C]=O)C1 + [CH3] | 363
- C-H: [CH2]C(=O)OC1COC(C(C)=O)C1 + [H] | 414
- C-H: CC(=O)O[C]1COC(C(C)=O)C1 + [H] | 423
- C-H: CC(=O)OC1[CH]OC(C(C)=O)C1 + [H] | 394
- C-H: CC(=O)OC1CO[C](C(C)=O)C1 + [H] | 343
- C-H: [CH2]C(=O)C1CC(OC(C)=O)CO1 + [H] | 403
- C-H: CC(=O)OC1[CH]C(C(C)=O)OC1 + [H] | 418

CC(=O)OC1COC(C(C)C)C1:

- C-C: [CH3] + CC(C)C1CC(O[C]=O)CO1 | 395
- C-O: C[C]=O + CC(C)C1CC([O])CO1 | 420
- C-O: CC([O])=O + CC(C)C1C[CH]CO1 | 372
- C-C: CC(=O)OC1C[CH]OC1 + C[CH]C | 356
- C-C: C[CH]C1CC(OC(C)=O)CO1 + [CH3] | 376
- C-H: [CH2]C(=O)OC1COC(C(C)C)C1 + [H] | 412
- C-H: CC(=O)O[C]1COC(C(C)C)C1 + [H] | 416
- C-H: CC(=O)OC1[CH]OC(C(C)C)C1 + [H] | 389
- C-H: CC(=O)OC1CO[C](C(C)C)C1 + [H] | 393
- C-H: C[C](C)C1CC(OC(C)=O)CO1 + [H] | 410
- C-H: [CH2]C(C)C1CC(OC(C)=O)CO1 + [H] | 427
- C-H: CC(=O)OC1[CH]C(C(C)C)OC1 + [H] | 418

CC(=O)OC1COC(C=O)C1:

- C-C: [CH3] + O=[C]OC1COC(C=O)C1 | 401
- C-O: C[C]=O + [O]C1COC(C=O)C1 | 421
- C-O: CC([O])=O + O=CC1C[CH]CO1 | 376
- C-C: CC(=O)OC1C[CH]OC1 + [CH]=O | 330
- C-H: [CH2]C(=O)OC1COC(C=O)C1 + [H] | 418
- C-H: CC(=O)O[C]1COC(C=O)C1 + [H] | 423
- C-H: CC(=O)OC1[CH]OC(C=O)C1 + [H] | 395
- C-H: CC(=O)OC1CO[C](C=O)C1 + [H] | 335
- C-H: CC(=O)OC1COC([C]=O)C1 + [H] | 379
- C-H: CC(=O)OC1[CH]C(C=O)OC1 + [H] | 421

CC(=O)OC1COC(C=[N+]=[N-])C1:

- C-C: [CH3] + [N-]=[N+]=CC1CC(O[C]=O)CO1 | 396
- C-O: C[C]=O + [N-]=[N+]=CC1CC([O])CO1 | 420
- C-O: CC([O])=O + [N-]=[N+]=CC1C[CH]CO1 | 371
- C-C: CC(=O)OC1C[CH]OC1 + [CH]=[N+]=[N-] | 346
- C-H: [CH2]C(=O)OC1COC(C=[N+]=[N-])C1 + [H] | 413
- C-H: CC(=O)O[C]1COC(C=[N+]=[N-])C1 + [H] | 417
- C-H: CC(=O)OC1[CH]OC(C=[N+]=[N-])C1 + [H] | 391
- C-H: CC(=O)OC1CO[C](C=[N+]=[N-])C1 + [H] | 285
- C-H: CC(=O)OC1COC([C]=[N+]=[N-])C1 + [H] | 405
- C-H: CC(=O)OC1[CH]C(C=[N+]=[N-])OC1 + [H] | 419